Bond strengths, calculated (gas phase, 298.15 K, some bonds left out, ±3 kJ/mol):

CN(C(=O)c1cnc(C=O)nn1)c1nnon1:

bond: radicals formed | bond dissociation enthalpy (kJ/mol)
- C-H: CN(C(=O)c1cnc([C]=O)nn1)c1nnon1 + hydrogen atom ([H]) | 384.6
- C-C: CN(C(=O)c1cn[c]nn1)c1nnon1 + formyl radical ([CH]=O) | 385.2
- C-C: CN([C]=O)c1nnon1 + O=Cc1nc[c]nn1 | 395.4
- C-H: [CH2]N(C(=O)c1cnc(C=O)nn1)c1nnon1 + hydrogen atom ([H]) | 404.0
- C-H: CN(C(=O)c1[c]nc(C=O)nn1)c1nnon1 + hydrogen atom ([H]) | 450.6
- C-N: C[N]C(=O)c1cnc(C=O)nn1 + [c]1nnon1 | 476.1

CC(=O)C1CNCCCC(OC(=O)c2nnn[nH]2)C1N:

- C-C: acetyl radical (C[C]=O) + NC1[CH]CNCCCC1OC(=O)c1nnn[nH]1 | 326.8
- C-N: CC(=O)C1[CH]C(OC(=O)c2nnn[nH]2)CCCNC1 + amino radical ([NH2]) | 347.4
- C-H: CC(=O)C1CNCCCC(OC(=O)c2nnn[nH]2)[C]1N + hydrogen atom ([H]) | 355.5
- C-C: methyl radical ([CH3]) + NC1C([C]=O)CNCCCC1OC(=O)c1nnn[nH]1 | 362.2
- C-H: CC(=O)C1[CH]NCCCC(OC(=O)c2nnn[nH]2)C1N + hydrogen atom ([H]) | 378.4
- C-H: CC(=O)[C]1CNCCCC(OC(=O)c2nnn[nH]2)C1N + hydrogen atom ([H]) | 378.8
- C-H: CC(=O)C1CN[CH]CCC(OC(=O)c2nnn[nH]2)C1N + hydrogen atom ([H]) | 388.1
- C-O: CC(=O)C1CNCCC[CH]C1N + [O]C(=O)c1nnn[nH]1 | 394.0
- N-H: CC(=O)C1C[N]CCCC(OC(=O)c2nnn[nH]2)C1N + hydrogen atom ([H]) | 400.2
- C-H: CC(=O)C1CNC[CH]CC(OC(=O)c2nnn[nH]2)C1N + hydrogen atom ([H]) | 402.8
- C-H: [CH2]C(=O)C1CNCCCC(OC(=O)c2nnn[nH]2)C1N + hydrogen atom ([H]) | 404.4
- C-H: CC(=O)C1CNCC[CH]C(OC(=O)c2nnn[nH]2)C1N + hydrogen atom ([H]) | 407.6
- C-H: CC(=O)C1CNCCC[C](OC(=O)c2nnn[nH]2)C1N + hydrogen atom ([H]) | 418.0
- C-O: CC(=O)C1CNCCCC([O])C1N + O=[C]c1nnn[nH]1 | 428.3
- N-H: CC(=O)C1CNCCCC(OC(=O)c2nnn[nH]2)C1[NH] + hydrogen atom ([H]) | 430.6
- C-C: CC(=O)C1CNCCCC(O[C]=O)C1N + [c]1nnn[nH]1 | 464.5
- N-H: CC(=O)C1CNCCCC(OC(=O)C2=NN=N[N]2)C1N + hydrogen atom ([H]) | 484.2